# Bond dissociation enthalpy by substituent, computed (gas phase, 298.15 K, from a machine-learned potential, ±0.02 eV)

substituent  molecule               product                        bond dissociation enthalpy (eV)
phenyl       COc1cc(-c2ccccc2)ccn1  COc1[c]c(-c2ccccc2)ccn1 + [H]  4.969
vinyl        C=Cc1ccnc(OC)c1        C=Cc1[c]c(OC)ncc1 + [H]        4.971
formyl       COc1cc(C=O)ccn1        COc1[c]c(C=O)ccn1 + [H]        4.998
chloro       COc1cc(Cl)ccn1         COc1[c]c(Cl)ccn1 + [H]         5.049
fluoro       COc1cc(F)ccn1          COc1[c]c(F)ccn1 + [H]          5.087